A distorted molecule: computed positions (Å) and forces (eV/Å, ±0.009); atoms in the order of the SMILES, hydrogens last

CC1=C[C@H]1Br:

Energy above the relaxed shape: 2.066 eV

atom	x (Å)	y (Å)	z (Å)	Fx (eV/Å)	Fy (eV/Å)	Fz (eV/Å)
C1	-1.183	-0.980	0.165	6.833	0.148	2.169
C2	-0.174	0.202	-0.141	0.929	0.618	1.381
C3	0.080	1.532	-0.168	2.557	-8.964	1.125
C4	1.357	0.501	-0.236	-4.963	0.764	-2.622
Br5	2.433	0.515	1.164	2.333	-0.152	3.226
H6	-2.063	-0.599	0.224	-5.791	2.418	0.051
H7	-1.094	-1.656	-0.629	0.113	-1.321	-0.740
H8	-0.989	-1.422	1.238	0.143	0.591	-2.323
H9	-0.072	2.334	-0.668	-1.359	5.524	-2.435
H10	1.927	0.228	-1.138	-0.796	0.372	0.170